Enthalpies of isomers (computed, isolated molecules, 298.15 K)

C15H29N3O3S (±1.3 kJ/mol)

isomer	ΔH relative to the lowest isomer listed (kJ/mol)
CC(C)(C)N1CNC[C@H](NS(=O)(=O)[C@H]2CCC[C@@H](C=O)C2)C1	0
CC(C)(C)N1CNC[C@H](NS(=O)(=O)[C@@H]2CCC[C@@H](C=O)C2)C1	23
CC(C)(C)N1CNC[C@H](NS(=O)(=O)[C@@H]2CCC[C@H](C=O)C2)C1	27

C10H18NO3P (±3 kJ/mol)

isomer	ΔH relative to the lowest isomer listed (kJ/mol)
COC(=O)C[P@](C)[C@@H]1CCC[C@H]1/C=N/O	0
CC(=O)[C@]1(P(C)C)CCC[C@@H]([N+](=O)[O-])C1	84

C5H13NO2Si (±1.7 kJ/mol)

isomer	ΔH relative to the lowest isomer listed (kJ/mol)
CN(C(=O)O)[Si](C)(C)C	0
CC(C)(C)N([SiH3])C(=O)O	132
CC(=O)N[SiH2]CCCO	140

C10H11F3N2O2 (±1.1 kJ/mol)

isomer	ΔH relative to the lowest isomer listed (kJ/mol)
FC(F)(F)O[C@H]1CC[C@@H](Nc2cccnc2)O1	0
FC(F)(F)O[C@H]1CC[C@H](Nc2cccnc2)O1	8

C7H15ClN2O (±2 kJ/mol)

isomer	ΔH relative to the lowest isomer listed (kJ/mol)
CC(C)(C)CNC(=O)NCCl	0
CC(C)(C)CNC(=O)[C@H](N)Cl	13
CC(C)(C)[C@H](N)C(=O)NCCl	27
CC[C@]1(N)CC[C@](Cl)(CO)N1	52
CN(C)CN(C)C(=O)CCCl	116
NN[C@H]1C[C@@H](Cl)C[C@@H](CO)C1	169

C17H35N5Si (±1.4 kJ/mol)

isomer	ΔH relative to the lowest isomer listed (kJ/mol)
CC(C)(C)[C@H]1[C@H](NN)[C@@H]2C[C@H](N)[C@H](N)[C@H]([Si](C)(C)C)C[C@@]21C#N	0
CC(C)(C)[C@H]1[C@H](NN)[C@H]2C[C@H](N)[C@H](N)[C@@H]([Si](C)(C)C)C[C@]21C#N	14
CC(C)(C)[C@H]1[C@H](NN)[C@H]2C[C@H](N)[C@@H](N)[C@@H]([Si](C)(C)C)C[C@@]21C#N	17
CC(C)(C)[C@H]1[C@H](NN)[C@H]2C[C@@H](N)[C@H](N)[C@H]([Si](C)(C)C)C[C@]21C#N	29